# Calculated reaction thermochemistry (gas phase, 298.15 K, ±3 kJ/mol)

reaction: reaction enthalpy (kJ/mol)
CP(C)C1CCCC1=O + methanol, CO -> COC1(O)CCCC1P(C)C: -33
CP(C)C1CCCC1=O + water, O -> CP(C)C1CCCC1(O)O: -16
CSC1CCCC1=O + chlorine, ClCl -> CSC1CC(Cl)CC1=O + hydrogen chloride, Cl: -126
CSC1CCCC1=O + hydrogen, [H][H] -> CSC1CCCC1O: -57